Enthalpies of homolysis (computed, gas phase, 298.15 K, machine-learned potential, ±2 kJ/mol)

C#Cc1cc(F)on1

bond,radicals formed,enthalpy of homolysis (kJ/mol)
C-H,C#Cc1[c]c(F)on1 + [H] (hydrogen atom),518
C-F,C#Cc1c[c]on1 + [F] (fluorine atom),540
C-H,[C]#Cc1cc(F)on1 + [H] (hydrogen atom),562
C-C,[C]#C + Fc1c[c]no1,590

C#Cc1cc(N(C)C)no1

bond,radicals formed,enthalpy of homolysis (kJ/mol)
C-N,C#Cc1cc([N]C)no1 + [CH3] (methyl radical),315
C-H,C#Cc1cc(N([CH2])C)no1 + [H] (hydrogen atom),385
C-N,C#Cc1c[c]no1 + C[N]C,431
C-H,C#Cc1[c]c(N(C)C)no1 + [H] (hydrogen atom),505
C-H,[C]#Cc1cc(N(C)C)no1 + [H] (hydrogen atom),546
C-C,[C]#C + CN(C)c1c[c]on1,600